Bond lengths and angles, calculated (isolated molecules, atoms numbered as in the SMILES, hydrogens last)

C=C(C)/C=N/C(=O)CCCl

bond	length (Å)
C1=C2	1.340
C2-C3	1.495
C2-C4	1.460
C4=N5	1.278
N5-C6	1.411
C6=O7	1.207
C6-C8	1.511
C8-C9	1.513
C9-Cl10	1.790

angle	value (degrees)
C1-C2-C3	124.0
C1-C2-C4	117.9
C3-C2-C4	118.1
C2-C4-N5	121.7
C4-N5-C6	116.3
N5-C6-O7	123.1
N5-C6-C8	113.6
O7-C6-C8	123.2
C6-C8-C9	113.0
C8-C9-Cl10	110.6

C=C(C)/C=N/C(=O)CCN

bond	length (Å)
C1=C2	1.340
C2-C3	1.495
C2-C4	1.460
C4=N5	1.278
N5-C6	1.414
C6=O7	1.212
C6-C8	1.505
C8-C9	1.516
C9-N10	1.462

angle	value (degrees)
C1-C2-C3	124.0
C1-C2-C4	117.9
C3-C2-C4	118.2
C2-C4-N5	121.8
C4-N5-C6	115.9
N5-C6-O7	122.4
N5-C6-C8	113.6
O7-C6-C8	123.9
C6-C8-C9	112.7
C8-C9-N10	110.0

C=C(C)/C=N\C(=O)CCN

bond	length (Å)
C1=C2	1.341
C2-C3	1.498
C2-C4	1.472
C4=N5	1.272
N5-C6	1.392
C6=O7	1.213
C6-C8	1.512
C8-C9	1.516
C9-N10	1.463

angle	value (degrees)
C1-C2-C3	122.5
C1-C2-C4	116.1
C3-C2-C4	121.4
C2-C4-N5	129.8
C4-N5-C6	127.5
N5-C6-O7	122.5
N5-C6-C8	113.5
O7-C6-C8	123.5
C6-C8-C9	112.4
C8-C9-N10	110.0

C=C(C)/C=N/C(=O)COC

bond	length (Å)
C1=C2	1.341
C2-C3	1.495
C2-C4	1.460
C4=N5	1.279
N5-C6	1.417
C6=O7	1.206
C6-C8	1.516
C8-O9	1.392
O9-C10	1.416

angle	value (degrees)
C1-C2-C3	124.0
C1-C2-C4	117.8
C3-C2-C4	118.2
C2-C4-N5	121.8
C4-N5-C6	115.4
N5-C6-O7	123.9
N5-C6-C8	111.6
O7-C6-C8	124.5
C6-C8-O9	114.4
C8-O9-C10	112.9

C=C(C)/C=N/C(=O)CSC

bond	length (Å)
C1=C2	1.340
C2-C3	1.495
C2-C4	1.462
C4=N5	1.276
N5-C6	1.402
C6=O7	1.211
C6-C8	1.506
C8-S9	1.811
S9-C10	1.802

angle	value (degrees)
C1-C2-C3	124.0
C1-C2-C4	118.0
C3-C2-C4	117.9
C2-C4-N5	121.6
C4-N5-C6	118.3
N5-C6-O7	123.1
N5-C6-C8	114.1
O7-C6-C8	122.8
C6-C8-S9	108.5
C8-S9-C10	99.2

C=C(C)/C=N\C(=O)CSC

bond	length (Å)
C1=C2	1.341
C2-C3	1.496
C2-C4	1.471
C4=N5	1.273
N5-C6	1.390
C6=O7	1.214
C6-C8	1.513
C8-S9	1.808
S9-C10	1.802

angle	value (degrees)
C1-C2-C3	122.5
C1-C2-C4	115.7
C3-C2-C4	121.9
C2-C4-N5	130.8
C4-N5-C6	129.4
N5-C6-O7	123.5
N5-C6-C8	113.8
O7-C6-C8	122.2
C6-C8-S9	111.5
C8-S9-C10	99.3